Calculated bond dissociation enthalpies (gas phase, 298.15 K, machine-learned potential, ±2 kJ/mol)

CC(=O)Nc1ccncc1C(F)(F)F

| bond | radicals formed | bond dissociation enthalpy (kJ/mol) |
| --- | --- | --- |
| C-C | methyl radical, [CH3] + O=[C]Nc1ccncc1C(F)(F)F | 365.5 |
| C-N | acetyl radical, C[C]=O + [NH]c1ccncc1C(F)(F)F | 359.5 |
| C-N | CC([NH])=O + FC(F)(F)c1[c]ccnc1 | 456.9 |
| C-C | CC(=O)Nc1[c]cncc1 + F[C](F)F | 449.3 |
| C-F | CC(=O)Nc1ccncc1[C](F)F + fluorine atom, [F] | 493.8 |
| C-H | [CH2]C(=O)Nc1ccncc1C(F)(F)F + hydrogen atom, [H] | 410.3 |
| N-H | CC(=O)[N]c1ccncc1C(F)(F)F + hydrogen atom, [H] | 422.5 |
| C-H | CC(=O)Nc1[c]cncc1C(F)(F)F + hydrogen atom, [H] | 473.2 |
| C-H | CC(=O)Nc1c[c]ncc1C(F)(F)F + hydrogen atom, [H] | 453.9 |
| C-H | CC(=O)Nc1ccn[c]c1C(F)(F)F + hydrogen atom, [H] | 449.7 |

CC(=O)Nc1ccncc1C1CC1

| bond | radicals formed | bond dissociation enthalpy (kJ/mol) |
| --- | --- | --- |
| C-C | methyl radical, [CH3] + O=[C]Nc1ccncc1C1CC1 | 369.8 |
| C-N | acetyl radical, C[C]=O + [NH]c1ccncc1C1CC1 | 361.0 |
| C-N | CC([NH])=O + [c]1ccncc1C1CC1 | 461.9 |
| C-C | CC(=O)Nc1[c]cncc1 + [CH]1CC1 | 477.8 |
| C-H | [CH2]C(=O)Nc1ccncc1C1CC1 + hydrogen atom, [H] | 409.8 |
| N-H | CC(=O)[N]c1ccncc1C1CC1 + hydrogen atom, [H] | 418.6 |
| C-H | CC(=O)Nc1[c]cncc1C1CC1 + hydrogen atom, [H] | 476.0 |
| C-H | CC(=O)Nc1c[c]ncc1C1CC1 + hydrogen atom, [H] | 450.5 |
| C-H | CC(=O)Nc1ccn[c]c1C1CC1 + hydrogen atom, [H] | 448.2 |
| C-H | CC(=O)Nc1ccncc1[C]1CC1 + hydrogen atom, [H] | 406.3 |
| C-H | CC(=O)Nc1ccncc1C1[CH]C1 + hydrogen atom, [H] | 456.1 |